Distorted molecules, calculated forces (eV/Å, ±0.009) and positions (Å). Atoms in the order of the SMILES, hydrogens last

[N-]=[N+]=CCc1ccc(Cl)cc1:

Energy above the relaxed shape: 1.066 eV

N1: force (-0.115, -0.193, -0.113); at (-2.561, -3.564, 0.016)
N2: force (0.039, 0.550, 0.364); at (-2.077, -2.669, 0.533)
C3: force (-2.727, 2.446, 2.157); at (-1.508, -1.663, 1.118)
C4: force (-0.079, 0.251, 0.170); at (-0.036, -1.431, 0.949)
C5: force (0.004, -0.015, 0.003); at (0.294, -0.146, 0.222)
C6: force (-0.004, -0.045, 0.017); at (1.231, 0.742, 0.742)
C7: force (0.032, 0.056, -0.004); at (1.560, 1.915, 0.070)
C8: force (-0.014, -0.016, -0.007); at (0.940, 2.196, -1.137)
Cl9: force (0.002, 0.009, 0.001); at (1.340, 3.651, -1.986)
C10: force (0.021, -0.016, 0.036); at (-0.003, 1.329, -1.676)
C11: force (0.012, 0.035, -0.022); at (-0.321, 0.164, -0.991)
H12: force (2.932, -2.995, -2.544); at (-2.358, -0.815, 1.836)
H13: force (-0.058, -0.041, -0.015); at (0.386, -2.277, 0.403)
H14: force (0.000, -0.001, -0.019); at (0.454, -1.419, 1.925)
H15: force (-0.002, 0.002, 0.000); at (1.713, 0.519, 1.684)
H16: force (-0.019, -0.017, -0.010); at (2.286, 2.604, 0.477)
H17: force (-0.015, 0.002, -0.020); at (-0.475, 1.567, -2.617)
H18: force (-0.010, -0.012, 0.004); at (-1.061, -0.508, -1.403)

CC(=O)C/C(O)=C/C(=O)CC(C)C:

Energy above the relaxed shape: 0.399 eV

C1: force (-1.197, 1.096, -0.645); at (-3.639, 0.257, 2.212)
C2: force (1.035, 0.927, 1.931); at (-2.729, 1.345, 1.717)
O3: force (-1.148, -1.034, -1.536); at (-2.040, 2.013, 2.504)
C4: force (-1.478, 0.687, -0.477); at (-2.645, 1.591, 0.226)
C5: force (2.608, 1.091, -0.484); at (-1.891, 0.512, -0.446)
O6: force (-0.006, -1.794, -0.525); at (-2.583, -0.537, -0.745)
C7: force (-1.769, -0.693, 0.055); at (-0.531, 0.633, -0.749)
C8: force (0.407, -0.663, 0.377); at (0.165, -0.448, -1.392)
O9: force (-0.533, 0.325, 0.064); at (-0.390, -1.527, -1.679)
C10: force (0.184, 2.276, -0.631); at (1.648, -0.328, -1.622)
C11: force (-1.479, -0.719, -0.747); at (2.484, -0.300, -0.309)
C12: force (-0.875, -0.475, 0.658); at (2.277, -1.622, 0.409)
C13: force (-0.088, 0.527, -1.649); at (3.928, -0.079, -0.632)
H14: force (0.129, -0.081, 0.568); at (-3.490, 0.088, 3.256)
H15: force (1.093, -0.388, 0.150); at (-4.709, 0.582, 2.035)
H16: force (-0.023, -0.638, -0.305); at (-3.472, -0.627, 1.635)
H17: force (1.118, 0.141, 0.714); at (-3.682, 1.574, -0.244)
H18: force (-0.036, -0.407, -0.088); at (-2.190, 2.579, 0.090)
H19: force (-0.421, 0.455, 0.176); at (-1.912, -1.196, -1.157)
H20: force (0.338, 0.600, 0.197); at (-0.028, 1.533, -0.510)
H21: force (-0.050, -1.443, 0.789); at (1.800, 0.674, -2.183)
H22: force (0.088, -0.244, -0.063); at (1.965, -1.126, -2.279)
H23: force (0.305, 0.163, 0.120); at (2.057, 0.494, 0.303)
H24: force (-0.087, -0.102, -0.038); at (2.856, -1.631, 1.336)
H25: force (1.145, 0.399, -0.295); at (1.198, -1.835, 0.673)
H26: force (0.050, 0.092, 0.005); at (2.610, -2.460, -0.209)
H27: force (0.784, 0.081, 0.933); at (4.508, -0.063, 0.249)
H28: force (0.130, -0.458, 0.379); at (4.041, 0.881, -1.178)
H29: force (-0.226, 0.276, 0.369); at (4.316, -0.871, -1.302)

COc1ccc([C@@H]2N[C@H]2[S@@](C)=O)cc1:

Energy above the relaxed shape: 1.129 eV

C1: force (-0.004, -0.004, -0.008); at (-3.939, -1.035, 3.106)
O2: force (0.013, 0.065, -0.037); at (-3.594, 0.008, 2.216)
C3: force (0.257, -0.989, 0.535); at (-2.351, -0.039, 1.667)
C4: force (-1.294, 0.119, 0.534); at (-1.423, -1.047, 1.905)
C5: force (-1.764, -7.574, 5.882); at (-0.174, -0.985, 1.284)
C6: force (3.635, 11.264, -9.270); at (0.119, -0.067, 0.536)
C7: force (-0.895, -1.051, 1.098); at (1.481, 0.078, -0.237)
N8: force (-0.346, -0.024, 0.218); at (1.929, 1.348, -0.838)
C9: force (-0.191, -0.105, 0.190); at (1.591, 0.233, -1.705)
S10: force (0.021, -0.013, 0.022); at (2.977, -0.601, -2.491)
C11: force (0.014, -0.006, -0.013); at (3.129, 0.557, -3.855)
O12: force (-0.006, 0.002, -0.026); at (4.127, -0.334, -1.587)
C13: force (-0.357, -2.060, 1.495); at (-0.783, 1.068, 0.211)
C14: force (0.541, 0.701, -0.701); at (-2.024, 1.021, 0.817)
H15: force (0.001, 0.004, -0.023); at (-3.262, -1.064, 3.962)
H16: force (0.018, 0.016, 0.000); at (-3.929, -2.004, 2.603)
H17: force (-0.002, 0.004, -0.001); at (-4.945, -0.817, 3.447)
H18: force (-0.043, 0.021, 0.002); at (-1.647, -1.871, 2.563)
H19: force (-0.048, -0.161, 0.117); at (0.546, -1.770, 1.476)
H20: force (0.215, 0.022, -0.110); at (2.259, -0.522, 0.222)
H21: force (-0.021, -0.015, 0.070); at (2.947, 1.376, -0.759)
H22: force (0.004, 0.026, -0.028); at (0.703, 0.327, -2.318)
H23: force (-0.020, 0.005, 0.011); at (4.011, 0.268, -4.420)
H24: force (-0.003, -0.004, -0.003); at (3.247, 1.561, -3.450)
H25: force (0.004, 0.006, 0.005); at (2.242, 0.487, -4.483)
H26: force (0.322, -0.250, 0.018); at (-0.521, 1.900, -0.428)
H27: force (-0.054, 0.002, 0.020); at (-2.756, 1.800, 0.658)

CN(C)/C=C/CBr:

Energy above the relaxed shape: 3.272 eV

C1: force (2.010, -9.150, 2.504); at (-0.990, -1.206, -0.971)
N2: force (6.634, 3.952, 1.334); at (0.246, -0.731, -0.901)
C3: force (-1.867, 6.352, -4.093); at (1.430, -1.644, -0.745)
C4: force (-7.184, -0.206, 1.745); at (0.424, 0.422, -0.129)
C5: force (12.308, 2.253, -0.602); at (-0.754, 1.017, 0.556)
C6: force (-2.537, 1.137, -0.748); at (-0.367, 2.295, 1.318)
Br7: force (0.306, 0.257, -0.855); at (-0.747, 2.003, 3.312)
H8: force (-5.134, 4.927, -2.299); at (-1.700, -0.652, -1.247)
H9: force (-0.467, 0.096, -1.011); at (-1.241, -1.618, 0.068)
H10: force (-0.696, 0.703, 0.842); at (-0.912, -2.082, -1.688)
H11: force (0.061, -2.664, -3.880); at (1.392, -2.192, -1.567)
H12: force (-0.222, -4.107, 6.319); at (1.429, -2.268, -0.036)
H13: force (0.823, 0.527, 0.456); at (2.299, -1.050, -0.857)
H14: force (1.787, 0.437, 0.049); at (1.357, 0.764, 0.159)
H15: force (-6.515, -1.835, -0.770); at (-1.660, 0.766, 0.445)
H16: force (-1.070, -0.959, 0.086); at (0.670, 2.722, 1.230)
H17: force (1.766, -1.718, 0.921); at (-1.139, 3.156, 1.019)